**Bond dissociation enthalpies of 1-(4-chlorophenyl)naphthalene (Clc1ccc(-c2cccc3ccccc23)cc1) (computed, gas phase, 298.15 K, ±3 kJ/mol)**

| bond | radicals formed | bond dissociation enthalpy (kJ/mol) |
| --- | --- | --- |
| C-Cl | chlorine atom ([Cl]) + [c]1ccc(-c2cccc3ccccc23)cc1 | 406 |
| C-H | Clc1ccc(-c2cccc3ccc[c]c23)cc1 + hydrogen atom ([H]) | 468 |
| C-H | Clc1ccc(-c2cccc3cc[c]cc23)cc1 + hydrogen atom ([H]) | 472 |
| C-H | Clc1ccc(-c2c[c]cc3ccccc23)cc1 + hydrogen atom ([H]) | 472 |
| C-H | Clc1ccc(-c2cccc3c[c]ccc23)cc1 + hydrogen atom ([H]) | 472 |
| C-H | Clc1c[c]c(-c2cccc3ccccc23)cc1 + hydrogen atom ([H]) | 472 |
| C-H | Clc1ccc(-c2[c]ccc3ccccc23)cc1 + hydrogen atom ([H]) | 473 |
| C-H | Clc1ccc(-c2cccc3[c]cccc23)cc1 + hydrogen atom ([H]) | 473 |
| C-H | Clc1ccc(-c2cc[c]c3ccccc23)cc1 + hydrogen atom ([H]) | 474 |
| C-H | Clc1[c]cc(-c2cccc3ccccc23)cc1 + hydrogen atom ([H]) | 478 |
| C-C | Clc1cc[c]cc1 + [c]1cccc2ccccc12 | 493 |